# Geometry and vibrations, calculated (isolated molecules, Å, at the energy minimum)

## CC(C)(C)[C@@H]1Cc2ccccc2[C@H](C(=O)Oc2ccncc2)CN1, C20H24N2O2

48
CC(C)(C)[C@@H]1Cc2ccccc2[C@H](C(=O)Oc2ccncc2)CN1
C -0.270 0.141 2.020
H 2.339 -0.735 1.357
H -0.480 2.776 0.880
H 2.528 -1.071 -3.287
C -0.965 -0.660 -1.051
C 0.261 -1.224 1.633
H 0.993 4.488 5.205
C -0.038 -0.432 -3.933
C -0.818 -2.100 1.051
C 0.899 2.736 3.970
C -0.307 4.440 2.237
C -0.136 3.119 1.844
H 0.283 0.033 -4.865
H -2.801 -2.504 -1.658
H -0.801 -3.407 2.745
C 0.458 1.600 -2.577
H 0.099 -1.510 -4.033
H -0.786 5.141 1.566
H -0.589 1.748 -2.312
O -1.410 0.500 2.012
N 0.086 4.930 3.415
H 1.081 2.057 -1.806
C 0.480 2.261 2.741
C 0.515 -0.694 -1.483
C -1.383 -1.836 -0.205
C 0.678 4.079 4.254
C -2.775 -3.816 0.035
H -1.154 0.272 -0.511
H -1.610 -0.645 -1.927
H 1.257 0.689 -0.165
H 0.773 -1.734 -1.713
N 1.435 -0.272 -0.432
H 1.384 2.080 4.678
H 2.465 0.505 -4.080
H 0.645 2.146 -3.503
C 2.267 -0.020 -3.145
C -1.240 -3.212 1.774
C -2.358 -2.705 -0.691
H -1.103 -0.232 -3.823
O 0.768 0.946 2.417
C -2.213 -4.073 1.277
C 0.791 0.120 -2.771
H -3.533 -4.472 -0.369
H -2.525 -4.931 1.855
H 2.913 0.383 -2.370
H 0.591 -1.675 2.575
H 1.783 -2.120 0.425
C 1.521 -1.110 0.744

Vibrational wavenumbers, cm⁻¹: 15, 21, 30, 40, 55, 67, 102, 114, 132, 151, 190, 223, 230, 240, 253, 266, 277, 301, 303, 341, 345, 350, 380, 392, 398, 400, 446, 467, 485, 511, 525, 533, 556, 588, 609, 619, 650, 672, 734, 742, 749, 755, 776, 790, 809, 840, 844, 859, 870, 882, 893, 914, 944, 950, 952, 961, 963, 974, 979, 998, 1001, 1009, 1027, 1036, 1039, 1070, 1078, 1081, 1098, 1107, 1133, 1164, 1176, 1177, 1208, 1209, 1220, 1228, 1231, 1256, 1259, 1263, 1271, 1277, 1284, 1315, 1326, 1344, 1356, 1368, 1377, 1395, 1399, 1400, 1405, 1430, 1443, 1481, 1484, 1486, 1489, 1492, 1494, 1500, 1515, 1521, 1527, 1530, 1533, 1629, 1629, 1637, 1654, 1821, 3004, 3024, 3027, 3028, 3031, 3041, 3050, 3094, 3097, 3100, 3102, 3104, 3105, 3119, 3139, 3167, 3170, 3179, 3181, 3191, 3206, 3215, 3216, 3519
Zero-point energy: 1067 kJ/mol
Entropy at 298.15 K (vibrations below 60 cm^-1 counted as 60): 636.3 J/(mol K)
Rotational constants (GHz): 0.320, 0.174, 0.130

## CC(C)(C)[C@@H]1Cc2nc(N)nnc21, C9H14N4

27
CC(C)(C)[C@@H]1Cc2nc(N)nnc21
H -0.548 1.782 -1.306
C -1.691 -0.502 -0.106
N -1.621 0.233 2.451
H 2.554 -0.018 -2.326
H 0.940 1.671 -0.356
H -1.738 1.115 4.734
C 0.120 -0.517 0.996
H -2.397 -1.327 -0.171
C 0.476 1.406 -1.306
H -0.067 -1.503 -3.093
H 2.071 -1.619 -1.757
N -0.862 0.648 4.596
N 1.107 -0.404 1.849
H -1.163 -0.130 -2.911
H 0.398 0.087 -3.702
C -0.564 0.294 3.314
C -0.115 -0.432 -2.892
H -2.082 0.355 -0.651
H 1.015 1.927 -2.098
C -0.187 -0.881 -0.449
C -1.200 -0.191 1.290
H 2.463 -0.351 -0.591
C 1.995 -0.549 -1.555
N 0.729 0.026 3.069
H -0.080 -1.950 -0.645
C 0.534 -0.101 -1.551
H -0.086 0.930 5.166

Vibrational wavenumbers, cm⁻¹: 56, 65, 109, 168, 210, 255, 261, 272, 291, 297, 308, 367, 382, 397, 410, 426, 481, 489, 526, 587, 637, 651, 706, 798, 813, 842, 875, 950, 954, 956, 964, 979, 1007, 1050, 1054, 1058, 1102, 1114, 1160, 1194, 1224, 1239, 1272, 1300, 1333, 1348, 1390, 1403, 1406, 1432, 1458, 1476, 1489, 1491, 1493, 1512, 1514, 1525, 1597, 1636, 1653, 3023, 3025, 3032, 3054, 3080, 3099, 3101, 3104, 3107, 3110, 3113, 3138, 3606, 3735
Zero-point energy: 597 kJ/mol
Entropy at 298.15 K (vibrations below 60 cm^-1 counted as 60): 455.2 J/(mol K)
Rotational constants (GHz): 1.966, 0.499, 0.448

## CC(C)(C)[C@@H]1Cc2nn[nH]c2SC[C@H]1C(=O)OCC[C@H]1CNCO1, C16H26N4O3S

50
CC(C)(C)[C@@H]1Cc2nn[nH]c2SC[C@H]1C(=O)OCC[C@H]1CNCO1
H -2.406 2.577 -0.770
C 2.006 2.652 0.816
H 0.462 3.479 -2.900
O 1.025 -2.094 0.680
C -1.584 -3.845 0.537
H 0.157 -2.773 2.428
H -1.260 1.825 -3.343
N 2.374 3.962 0.877
H 2.203 0.558 -1.698
C 0.785 3.017 -1.966
H 0.370 -4.425 -0.134
C 3.133 1.906 0.568
H -0.128 -5.135 1.392
C 0.390 -0.929 0.854
C -0.367 2.171 -1.412
H -1.908 -3.697 2.725
H 1.677 2.432 -2.184
H -1.026 1.103 0.286
C -2.459 -3.578 1.794
C -0.042 1.365 -0.116
H -2.251 -1.586 2.089
H 0.001 3.076 1.206
O -0.311 -0.674 1.804
N 3.662 4.064 0.690
H -3.306 -4.262 1.810
C -0.134 -4.210 0.810
H 5.103 2.675 0.308
C -1.520 3.129 -1.087
C -2.846 -1.979 0.236
N 4.125 2.825 0.486
H -1.651 0.573 -2.165
C 0.679 -3.173 1.563
H 2.240 -1.127 -1.188
H -2.035 -4.651 -0.051
C 0.605 -0.018 -0.342
H -0.054 0.617 -2.925
H 1.067 3.814 -1.282
C 0.604 2.190 1.014
H 1.625 -3.600 1.888
C 2.046 -0.109 -0.856
N -2.932 -2.198 1.655
S 3.348 0.195 0.370
H 0.005 -0.524 -1.105
H -3.714 -2.422 -0.262
O -1.658 -2.634 -0.215
H -2.769 -0.922 -0.010
C -0.857 1.234 -2.520
H 0.560 1.585 1.921
H -1.782 3.711 -1.972
H -1.254 3.833 -0.300

Vibrational wavenumbers, cm⁻¹: 20, 25, 36, 46, 64, 68, 89, 104, 113, 152, 164, 207, 211, 219, 229, 254, 260, 274, 288, 295, 298, 330, 333, 342, 352, 368, 382, 388, 404, 424, 467, 492, 511, 526, 553, 572, 628, 650, 664, 686, 693, 712, 720, 738, 790, 797, 833, 839, 854, 874, 896, 921, 924, 944, 951, 957, 960, 968, 979, 1002, 1013, 1022, 1028, 1040, 1049, 1062, 1086, 1090, 1091, 1120, 1142, 1146, 1148, 1167, 1205, 1212, 1214, 1224, 1230, 1240, 1245, 1268, 1271, 1280, 1305, 1310, 1318, 1328, 1336, 1342, 1344, 1349, 1381, 1383, 1393, 1400, 1402, 1404, 1407, 1412, 1430, 1434, 1460, 1469, 1483, 1488, 1493, 1498, 1501, 1506, 1509, 1516, 1519, 1521, 1527, 1528, 1594, 1776, 3005, 3016, 3019, 3019, 3027, 3036, 3037, 3040, 3060, 3064, 3082, 3088, 3091, 3093, 3100, 3101, 3106, 3110, 3115, 3121, 3125, 3134, 3140, 3151, 3520, 3657
Zero-point energy: 1122 kJ/mol
Entropy at 298.15 K (vibrations below 60 cm^-1 counted as 60): 660.1 J/(mol K)
Rotational constants (GHz): 0.399, 0.152, 0.128

## CC(C)(C)[C@@H]1N[C@@H](C(=O)NC2CCCC2)[C@H](S(N)(=O)=O)S1, C13H25N3O3S2

46
CC(C)(C)[C@@H]1N[C@@H](C(=O)NC2CCCC2)[C@H](S(N)(=O)=O)S1
C -2.658 -0.502 -0.152
H -5.619 0.060 0.324
H 0.520 3.669 2.091
C 0.068 2.688 1.947
H 2.917 -2.424 -2.064
H 1.458 2.164 -1.169
C 2.839 -1.651 1.240
H -1.121 1.176 -1.581
H -3.049 -1.449 0.219
H -1.915 3.239 0.046
H 0.661 1.957 2.500
N 0.663 -1.901 -0.830
H 0.944 -2.715 1.674
H 4.596 -1.516 -0.089
N -0.620 0.466 -1.058
H 0.999 -1.042 -1.238
C -0.463 0.904 0.307
H -0.547 4.356 -0.053
H 3.243 -0.533 -0.591
H 1.179 -3.901 -0.680
C -0.878 3.340 -0.270
C 1.591 -2.934 -0.397
C 1.444 2.420 -0.110
H -4.732 1.481 0.576
S -2.089 0.561 1.182
C 0.024 2.348 0.458
O -4.550 -0.740 -1.922
H 2.110 1.735 0.418
H -0.841 3.212 -1.352
C 3.510 -1.493 -0.147
S -3.946 0.280 -1.129
H 3.569 -1.828 2.027
H -1.761 -0.955 -2.080
N -5.084 0.809 -0.091
O -1.206 -2.896 -0.011
H 3.582 -3.538 -0.873
C 2.962 -2.650 -0.999
H 1.839 3.430 0.005
H -0.934 2.714 2.378
C -0.654 -1.959 -0.562
H 0.251 0.246 0.806
H 2.303 -0.740 1.510
C -1.437 -0.736 -1.060
C 1.863 -2.835 1.105
H 2.339 -3.761 1.430
O -3.369 1.442 -1.734

Vibrational wavenumbers, cm⁻¹: 25, 37, 44, 59, 63, 68, 86, 91, 101, 144, 163, 186, 199, 218, 225, 241, 248, 263, 277, 282, 308, 317, 331, 359, 377, 385, 409, 417, 457, 476, 505, 532, 545, 549, 574, 608, 618, 638, 684, 707, 711, 759, 793, 808, 811, 825, 865, 890, 899, 905, 907, 914, 936, 950, 957, 964, 967, 987, 1002, 1026, 1042, 1048, 1054, 1073, 1084, 1093, 1103, 1153, 1184, 1195, 1197, 1213, 1217, 1222, 1244, 1245, 1255, 1259, 1287, 1300, 1305, 1312, 1316, 1324, 1342, 1351, 1358, 1378, 1396, 1401, 1405, 1406, 1433, 1484, 1487, 1489, 1492, 1499, 1499, 1503, 1513, 1523, 1523, 1526, 1557, 1590, 1744, 3024, 3027, 3037, 3045, 3052, 3055, 3058, 3062, 3070, 3094, 3098, 3102, 3102, 3107, 3108, 3110, 3112, 3116, 3120, 3125, 3125, 3505, 3530, 3591, 3649
Zero-point energy: 1031 kJ/mol
Entropy at 298.15 K (vibrations below 60 cm^-1 counted as 60): 654.9 J/(mol K)
Rotational constants (GHz): 0.398, 0.198, 0.154

## CC(C)(C)[C@@H]1N[C@H](C(=O)NC2CCCC2)[C@H](S(N)(=O)=O)S1, C13H25N3O3S2

46
CC(C)(C)[C@@H]1N[C@H](C(=O)NC2CCCC2)[C@H](S(N)(=O)=O)S1
H -1.601 0.284 -3.505
H -4.751 2.261 -2.354
C -4.256 0.178 -1.842
H -0.495 1.157 -0.989
C 1.108 0.252 3.293
C -1.893 0.466 -2.471
H 0.499 -4.575 -0.952
C -2.604 1.815 -2.357
H 0.917 2.599 1.854
H -5.129 -0.391 -2.155
C 3.536 0.830 3.242
N -0.679 0.442 -1.674
H -2.519 2.182 -1.330
H -4.387 0.427 -0.788
N 1.160 0.415 0.308
C -4.062 1.469 -2.640
C 0.171 -0.585 -1.734
C 1.859 2.457 2.380
S 0.492 -2.864 0.436
H -3.040 -1.347 -2.824
C 2.367 0.400 1.097
S 2.977 -1.375 1.100
H -2.184 2.568 -3.022
H -0.234 -3.201 -1.632
H -2.618 -1.109 -1.139
C 1.369 -0.497 -0.802
H 3.786 -0.218 3.413
H 2.638 2.993 1.835
H 2.200 -0.115 -1.404
N -0.076 -3.760 -0.795
H 2.367 -2.459 -0.964
O 0.040 -1.527 -2.515
H 1.772 2.903 3.371
C -2.941 -0.595 -2.043
H 0.407 0.018 0.867
O 1.027 -3.780 1.387
H 4.347 1.291 2.676
H 0.118 0.427 2.871
H -4.196 1.278 -3.707
H 1.093 0.626 4.316
C 2.203 0.972 2.509
H 3.134 0.973 0.571
H 3.479 1.322 4.213
H 1.281 -0.824 3.322
C 1.850 -1.851 -0.225
O -0.536 -1.932 0.803

Vibrational wavenumbers, cm⁻¹: 15, 25, 43, 50, 58, 64, 78, 106, 144, 174, 192, 196, 213, 221, 224, 257, 259, 270, 278, 293, 309, 318, 326, 368, 379, 394, 407, 433, 470, 481, 494, 515, 519, 551, 570, 594, 604, 622, 678, 710, 715, 757, 789, 791, 806, 850, 871, 878, 895, 920, 928, 938, 952, 956, 960, 964, 965, 1014, 1022, 1034, 1047, 1049, 1052, 1108, 1123, 1135, 1140, 1148, 1180, 1199, 1202, 1214, 1218, 1234, 1248, 1265, 1269, 1272, 1283, 1297, 1313, 1322, 1325, 1331, 1350, 1351, 1357, 1388, 1400, 1402, 1406, 1408, 1434, 1485, 1490, 1492, 1494, 1497, 1500, 1501, 1514, 1521, 1525, 1526, 1569, 1604, 1708, 3020, 3026, 3030, 3034, 3035, 3042, 3050, 3050, 3066, 3071, 3102, 3103, 3104, 3106, 3106, 3110, 3110, 3112, 3121, 3121, 3124, 3429, 3458, 3604, 3613
Zero-point energy: 1032 kJ/mol
Entropy at 298.15 K (vibrations below 60 cm^-1 counted as 60): 647.8 J/(mol K)
Rotational constants (GHz): 0.382, 0.187, 0.148

## CC(C)(C)[C@@H]1N[C@@H](C(=O)O)C[C@@H]1S(=O)(=O)c1ncns1, C11H17N3O4S2

37
CC(C)(C)[C@@H]1N[C@@H](C(=O)O)C[C@@H]1S(=O)(=O)c1ncns1
H 2.356 -1.175 -2.785
H -1.574 -1.366 1.574
O -4.024 -0.946 1.009
C 0.613 -0.163 -2.025
H -3.052 0.148 -1.576
C 1.761 -1.160 -1.872
N 1.631 -0.619 3.454
H 0.440 -0.453 -4.159
H 1.907 -1.335 5.433
C 1.661 -0.489 4.811
C 1.306 0.545 2.958
O 0.522 2.137 1.106
H 0.700 -1.348 0.839
C -1.193 -0.361 1.405
S 1.210 0.879 1.218
H 1.790 1.266 -3.103
H -0.560 -1.559 -3.216
C -0.340 -0.306 -0.827
C 1.157 1.253 -2.215
H -2.455 1.365 0.914
H -1.045 0.131 -3.407
C 0.143 -0.431 0.650
H 2.418 -0.895 -1.046
N 1.388 0.677 5.356
H 1.762 1.592 -1.379
S 1.045 1.735 4.149
O -3.765 -0.347 -1.125
H -1.113 0.115 2.379
H 1.379 -2.170 -1.709
N -1.402 0.703 -0.779
C -2.133 0.428 0.461
H 0.352 1.970 -2.386
H -0.978 1.621 -0.716
C -0.193 -0.534 -3.275
H -0.843 -1.272 -0.972
O 2.531 0.732 0.696
C -3.404 -0.368 0.160

Vibrational wavenumbers, cm⁻¹: 27, 34, 47, 58, 68, 96, 106, 142, 149, 169, 192, 218, 223, 239, 250, 276, 287, 294, 327, 347, 359, 374, 388, 417, 447, 491, 514, 540, 560, 582, 602, 648, 680, 696, 701, 740, 779, 786, 803, 828, 841, 885, 887, 929, 948, 950, 958, 966, 977, 983, 1028, 1049, 1053, 1060, 1096, 1103, 1139, 1170, 1188, 1197, 1200, 1230, 1236, 1256, 1275, 1298, 1306, 1308, 1318, 1338, 1366, 1368, 1379, 1397, 1403, 1411, 1429, 1439, 1480, 1491, 1497, 1499, 1503, 1507, 1518, 1525, 1531, 1841, 2982, 3027, 3031, 3042, 3088, 3095, 3099, 3104, 3108, 3111, 3119, 3136, 3137, 3157, 3240, 3516, 3530
Zero-point energy: 770 kJ/mol
Entropy at 298.15 K (vibrations below 60 cm^-1 counted as 60): 602.2 J/(mol K)
Rotational constants (GHz): 0.436, 0.222, 0.170